Interaction energies of C[C@@H](Br)P(C)C and Fc1ccccc1 (fluorobenzene), Br···C (computed, gas phase, molecules kept rigid in the shapes that they have in contact, zero with the same shapes far apart, ±0.4 kJ/mol)

{"distance_angstrom": 3.59, "energy_kj_per_mol": -12.2}
{"distance_angstrom": 3.79, "energy_kj_per_mol": -20.0}
{"distance_angstrom": 3.99, "energy_kj_per_mol": -21.8}
{"distance_angstrom": 4.19, "energy_kj_per_mol": -20.7}
{"distance_angstrom": 4.39, "energy_kj_per_mol": -18.4}
{"distance_angstrom": 4.69, "energy_kj_per_mol": -14.5}
{"distance_angstrom": 4.99, "energy_kj_per_mol": -11.1}
{"distance_angstrom": 5.49, "energy_kj_per_mol": -7.0}
{"distance_angstrom": 5.99, "energy_kj_per_mol": -4.5}
{"distance_angstrom": 6.99, "energy_kj_per_mol": -2.0}
{"distance_angstrom": 7.99, "energy_kj_per_mol": -1.1}
{"distance_angstrom": 9.99, "energy_kj_per_mol": -0.4}